**Computed electron affinities of radicals (gas phase, 298.15 K, ±2 kJ/mol)**

radical,anion,electron affinity (kJ/mol)
[O]Cc1cc(S)nc(C(F)(F)F)n1,[O-]Cc1cc(S)nc(C(F)(F)F)n1,272.5
OCc1cc([S])nc(C(F)(F)F)n1,OCc1cc([S-])nc(C(F)(F)F)n1,353.1
[O]Cc1cc(S)nc(Cl)n1,[O-]Cc1cc(S)nc(Cl)n1,263.8
OCc1cc([S])nc(Cl)n1,OCc1cc([S-])nc(Cl)n1,344.5
[C]#Cc1coc(Br)n1,[C-]#Cc1coc(Br)n1,334.0
[C]#Cc1coc(C(C)(C)C)n1,[C-]#Cc1coc(C(C)(C)C)n1,302.6
[C]#Cc1coc(C(C)C)n1,[C-]#Cc1coc(C(C)C)n1,302.2
[C]#Cc1coc(C(F)(F)F)n1,[C-]#Cc1coc(C(F)(F)F)n1,352.2
[C]#Cc1coc(C=O)n1,[C-]#Cc1coc(C=O)n1,349.0